## Tautomers (computed, isolated molecules, 298.15 K, ±0.02 eV)

| tautomer A | tautomer B | ΔH (A to B) (eV) | ΔG (A to B) (eV) | B at equilibrium (%) |
| --- | --- | --- | --- | --- |
| NCC1CC(=O)N(Br)C1 | NCC1C=C(O)N(Br)C1 | 0.934 | 0.944 | <1 |
| NC(CC=O)CC(F)(F)F | NC(C=CO)CC(F)(F)F | 0.234 | 0.256 | <1 |
| C=Cc1cc(F)[nH]n1 | CC=C1C=C(F)N=N1 | 0.727 | 0.717 | <1 |
| C=Cc1cc(F)[nH]n1 | C=Cc1cc(F)n[nH]1 | -0.120 | -0.127 | >99 |
| NC(=O)c1cccc(C=CCBr)c1 | N=C(O)c1cccc(C=CCBr)c1 | 0.497 | 0.486 | <1 |
| C=Cc1cccc(C(=O)NCC(N)=O)c1 | C=Cc1cccc(C(=O)NCC(=N)O)c1 | 0.501 | 0.524 | <1 |
| C=Cc1cccc(C(=O)NCC(N)=O)c1 | C=Cc1cccc(C(O)=NCC(=N)O)c1 | 1.117 | 1.110 | <1 |
| C=Cc1cccc(C(=O)NCC(N)=O)c1 | C=Cc1cccc(C(O)=NCC(N)=O)c1 | 0.490 | 0.506 | <1 |
| C=Cc1cccc(C(=O)NCC(N)=O)c1 | C=Cc1cccc(C(=O)NC=C(N)O)c1 | 0.874 | 0.892 | <1 |